A distorted molecule, calculated positions (Å) and forces (eV/Å, ±0.009). Atoms in the order of the SMILES, hydrogens last

C=C[C@H](CC(C)=O)OC(=O)CC=O

Energy above the relaxed shape: 8.770 eV

Positions:
C1 -1.644 3.013 -0.560
C2 -0.651 2.242 -0.225
C3 -0.929 0.825 -0.476
C4 -1.082 -0.037 0.856
C5 0.180 0.200 1.765
C6 0.100 -1.044 2.864
O7 1.054 0.994 1.721
O8 0.262 0.499 -1.123
C9 0.348 -0.653 -1.853
O10 -0.946 -1.251 -2.000
C11 1.256 -1.374 -2.053
C12 2.108 -2.040 -1.121
O13 1.689 -2.165 0.159
H14 -2.437 2.836 -1.172
H15 -1.530 4.136 -0.381
H16 0.102 2.634 0.227
H17 -1.615 0.640 -1.244
H18 -2.040 0.400 1.385
H19 -1.274 -1.156 0.651
H20 0.876 -0.803 3.550
H21 -0.809 -1.037 3.409
H22 0.453 -1.907 2.062
H23 1.435 -1.911 -3.049
H24 2.207 -0.485 -2.502
H25 3.140 -2.489 -1.200

Forces:
C1 1.246 5.332 0.732
C2 -5.873 -2.146 -1.996
C3 1.381 -1.108 1.721
C4 -0.953 1.435 -1.132
C5 -2.971 -4.105 1.946
C6 2.732 0.959 -4.114
O7 0.590 0.884 -0.415
O8 4.777 -2.907 -2.188
C9 -25.586 9.111 5.840
O10 5.972 2.439 -0.190
C11 20.749 -8.584 -8.782
C12 -0.689 -1.817 9.467
O13 1.747 0.676 -6.049
H14 -2.234 -1.267 -1.215
H15 -0.172 -1.520 -0.102
H16 4.847 1.554 2.882
H17 -2.046 0.048 -0.267
H18 1.908 -0.899 -0.730
H19 0.549 1.891 0.325
H20 0.871 -0.310 0.560
H21 -1.143 -0.655 -0.198
H22 -1.372 1.626 2.710
H23 -1.449 0.317 1.166
H24 -1.636 -1.649 1.209
H25 -1.245 0.691 -1.181